Geometry and vibrations (computed, isolated molecules, Å, at the energy minimum)

O=C(O[C@@H]1CCC[C@@H]2CCCN[C@@H]21)[C@H]1Cc2ccccc2O1, C18H23NO3:

45
O=C(O[C@@H]1CCC[C@@H]2CCCN[C@@H]21)[C@H]1Cc2ccccc2O1 C18H23NO3
C -1.52 -1.50 -0.07
O -0.85 -2.09 -0.88
O -3.42 -1.43 -1.55
H -1.87 1.01 -0.02
C -2.90 -0.90 -0.33
H -3.56 -1.19 0.48
C -3.26 -0.75 -3.88
H 0.00 -0.31 3.31
C 2.73 -0.48 2.71
H 2.14 -2.49 3.19
C 1.82 -1.47 3.43
H 3.55 2.47 -0.11
C -2.76 0.62 -0.51
C -2.43 1.76 -2.87
C 0.37 -1.29 3.00
H -3.03 0.16 -5.80
H 2.91 -1.63 0.93
C 2.96 1.81 0.53
H 3.06 2.18 1.55
H -3.57 -1.71 -4.25
H 2.47 0.53 3.03
H 3.77 -0.64 3.00
H -2.30 2.34 -4.93
C -3.14 -0.51 -2.52
H 1.09 -0.69 -0.32
C 1.14 -0.44 0.74
H 0.62 1.21 1.83
C 1.49 1.86 0.12
O -1.14 -1.20 1.18
H 3.51 0.08 -0.62
C 2.60 -0.61 1.19
C -2.95 0.31 -4.74
H 1.90 -1.36 4.51
H -3.64 1.14 -0.10
H -2.11 2.72 -2.49
H 4.51 0.32 0.80
H 1.08 2.87 0.24
N 0.64 0.93 0.86
C 0.25 -1.42 1.49
C 3.48 0.38 0.43
H 0.51 -2.43 1.18
C -2.74 0.72 -2.01
H 1.39 1.61 -0.94
H -0.28 -2.04 3.47
C -2.54 1.54 -4.25

Vibrational wavenumbers, cm⁻¹: 18, 24, 50, 70, 85, 111, 152, 167, 196, 198, 236, 252, 291, 299, 318, 324, 349, 371, 396, 406, 424, 453, 487, 512, 546, 548, 589, 604, 632, 644, 676, 712, 726, 761, 763, 783, 808, 833, 854, 860, 867, 869, 880, 890, 905, 921, 944, 946, 956, 987, 988, 1008, 1012, 1032, 1036, 1046, 1047, 1068, 1079, 1094, 1104, 1117, 1123, 1148, 1167, 1170, 1180, 1192, 1203, 1206, 1224, 1247, 1252, 1256, 1273, 1275, 1304, 1315, 1318, 1331, 1336, 1343, 1360, 1365, 1371, 1375, 1379, 1384, 1390, 1393, 1406, 1416, 1420, 1484, 1488, 1495, 1496, 1498, 1502, 1503, 1506, 1517, 1520, 1646, 1663, 1810, 3004, 3022, 3024, 3024, 3026, 3032, 3035, 3047, 3052, 3061, 3067, 3072, 3077, 3085, 3087, 3094, 3103, 3122, 3180, 3189, 3205, 3217, 3503
Zero-point energy: 244.3 kcal/mol
Entropy at 298.15 K (vibrations below 60 cm^-1 counted as 60): 569.0 J/(mol K)
Rotational constants (GHz): 0.553, 0.175, 0.148

O=C(O[C@@H]1CCC[C@H]2CCCN[C@@H]21)[C@@H]1Cc2ccccc2O1, C18H23NO3:

45
O=C(O[C@@H]1CCC[C@H]2CCCN[C@@H]21)[C@@H]1Cc2ccccc2O1 C18H23NO3
C -0.77 0.91 -2.34
C 1.63 0.32 -2.66
O 1.89 0.02 -0.32
H -1.61 3.79 1.43
H -1.49 1.72 -2.18
H -0.70 0.39 -0.26
C 2.57 -0.65 0.61
H 1.57 -0.49 3.83
H -0.10 -1.78 -2.28
C 0.97 1.70 1.91
H -1.28 -3.33 0.80
H 0.86 3.67 1.07
O 2.31 1.48 1.77
H -2.81 1.90 2.46
C 0.32 2.85 1.52
C 1.33 -0.45 2.77
H 3.48 -0.06 2.44
H 0.70 2.15 -3.30
C 2.53 0.08 1.95
C -1.06 2.90 1.73
H -1.44 -1.63 1.20
C -1.06 0.68 2.70
H 2.25 -1.50 -1.65
H 2.66 0.69 -2.72
H -2.95 -0.07 -0.51
H -2.17 -2.84 -1.49
N 0.08 -2.08 -0.16
H 0.90 2.01 -1.56
C -0.91 -0.11 -1.21
H 0.55 -2.96 -0.36
C 0.31 0.62 2.48
C 1.54 -0.68 -1.52
C 0.64 1.46 -2.46
O 3.13 -1.71 0.47
C -1.26 -2.33 0.38
C -2.35 -2.15 -0.66
C -1.75 1.84 2.31
H -3.32 -2.40 -0.24
H -1.59 -0.14 3.15
C 0.12 -1.23 -1.35
H 1.42 -0.21 -3.59
H -2.78 -0.65 -2.16
H -1.06 0.42 -3.28
C -2.33 -0.70 -1.16
H 1.02 -1.44 2.43

Vibrational wavenumbers, cm⁻¹: 26, 38, 58, 73, 78, 87, 127, 140, 180, 235, 246, 254, 266, 289, 303, 331, 367, 382, 390, 427, 431, 432, 480, 502, 545, 562, 567, 579, 603, 634, 676, 723, 726, 736, 763, 776, 808, 829, 839, 859, 861, 869, 872, 891, 904, 916, 927, 944, 955, 987, 1004, 1016, 1019, 1023, 1034, 1048, 1050, 1060, 1065, 1091, 1115, 1128, 1139, 1157, 1167, 1167, 1173, 1184, 1203, 1217, 1226, 1244, 1264, 1269, 1275, 1307, 1314, 1320, 1324, 1328, 1337, 1342, 1354, 1363, 1364, 1371, 1376, 1383, 1389, 1396, 1403, 1407, 1418, 1481, 1484, 1486, 1490, 1498, 1500, 1502, 1504, 1515, 1520, 1644, 1661, 1792, 2922, 3001, 3014, 3026, 3033, 3034, 3036, 3042, 3055, 3064, 3070, 3084, 3086, 3089, 3089, 3094, 3118, 3141, 3178, 3188, 3203, 3212, 3543
Zero-point energy: 244.1 kcal/mol
Entropy at 298.15 K (vibrations below 60 cm^-1 counted as 60): 571.6 J/(mol K)
Rotational constants (GHz): 0.367, 0.305, 0.265

OCCc1cc2ccc(CN[C@@H]3CCCCN3)cc2nn1, C16H22N4O:

43
OCCc1cc2ccc(CN[C@@H]3CCCCN3)cc2nn1 C16H22N4O
C 0.22 1.73 -1.24
C -0.76 -3.26 3.23
H 0.15 -5.03 2.40
C 3.35 3.22 -4.74
C -2.63 -3.50 1.03
N 0.22 1.67 -2.60
C -1.74 -4.68 1.41
H -3.59 -3.85 0.66
C 1.92 3.25 -2.66
N -2.88 -2.69 2.22
C 2.81 4.04 -3.57
H 0.14 -3.65 1.31
H 4.13 3.79 -5.24
H 1.68 3.24 1.45
H -2.01 -1.56 3.69
N 1.05 2.41 -3.28
H -3.56 -1.97 2.03
C -0.45 -4.19 2.05
H -1.25 -3.82 4.02
C -0.70 0.90 -0.55
C -1.66 -0.00 1.58
H 3.80 2.30 -4.36
H -2.53 -0.23 0.97
N -0.96 -1.25 1.88
C -1.68 -2.12 2.81
C 1.97 3.36 -1.29
H 0.07 1.80 2.62
H -1.34 0.26 -1.13
O 2.37 2.94 -5.71
C 1.09 2.58 -0.52
H -2.14 -2.93 0.23
H -2.29 -5.31 2.12
H 1.64 2.53 -5.23
H 3.64 4.45 -2.99
H -1.53 -5.28 0.53
H -0.04 -1.03 2.26
H 2.25 4.89 -3.98
H 0.17 -2.85 3.64
C 1.02 2.59 0.90
C 0.13 1.78 1.54
H 2.67 4.03 -0.81
H -2.02 0.50 2.49
C -0.75 0.92 0.82

Vibrational wavenumbers, cm⁻¹: 11, 20, 26, 37, 67, 85, 134, 142, 181, 184, 203, 214, 241, 273, 306, 330, 362, 406, 414, 424, 434, 450, 474, 504, 521, 536, 557, 570, 624, 633, 664, 708, 714, 744, 769, 785, 805, 825, 830, 840, 850, 883, 897, 911, 915, 922, 931, 948, 951, 986, 1007, 1014, 1019, 1067, 1070, 1078, 1079, 1108, 1116, 1128, 1152, 1162, 1172, 1177, 1192, 1197, 1219, 1227, 1237, 1242, 1282, 1294, 1295, 1314, 1323, 1336, 1362, 1367, 1369, 1387, 1390, 1397, 1399, 1414, 1422, 1447, 1450, 1465, 1472, 1475, 1486, 1494, 1500, 1503, 1512, 1517, 1524, 1532, 1590, 1637, 1677, 2940, 2959, 2985, 2996, 3035, 3036, 3038, 3045, 3064, 3080, 3084, 3088, 3089, 3096, 3098, 3168, 3179, 3189, 3195, 3508, 3546, 3709
Zero-point energy: 232.5 kcal/mol
Entropy at 298.15 K (vibrations below 60 cm^-1 counted as 60): 582.8 J/(mol K)
Rotational constants (GHz): 0.718, 0.110, 0.103

CS[C@@]1([C@@H](C)CC(=O)O)CCCC[C@H]1C, C12H22O2S:

37
CS[C@@]1([C@@H](C)CC(=O)O)CCCC[C@H]1C C12H22O2S
H 0.38 0.20 -4.81
O 0.05 0.20 -3.90
H 1.19 -1.98 3.08
C 0.64 0.17 -1.05
O 1.28 -1.67 -3.91
C -1.31 -0.23 0.59
C -2.23 0.78 -0.07
H -3.26 0.44 -0.02
H 0.61 3.88 0.63
H -2.17 1.74 0.45
C 0.20 0.08 0.44
H -1.19 -1.58 3.80
C 1.00 -1.01 1.18
H -1.09 -2.46 2.28
H 0.17 1.06 -1.47
H -1.46 -1.21 0.11
H -2.78 -0.67 2.08
C -0.89 -1.49 2.75
S 0.64 1.66 1.31
C 0.57 -0.90 -3.31
H -0.95 -1.06 -1.88
H 2.07 -0.79 1.12
H -0.54 2.98 -0.36
C -1.71 -0.42 2.05
C 0.59 -1.18 2.64
C 2.15 0.31 -1.22
H 2.57 1.03 -0.52
C 0.46 2.96 0.08
H 1.21 2.89 -0.70
H 2.39 0.64 -2.23
H 2.66 -0.64 -1.06
H 0.84 -1.96 0.66
H 0.82 -0.27 3.20
C 0.14 -1.02 -1.88
H -1.60 0.53 2.58
H -1.99 0.96 -1.12
H 0.53 -1.96 -1.51

Vibrational wavenumbers, cm⁻¹: 44, 51, 96, 110, 126, 129, 171, 187, 210, 214, 236, 246, 269, 281, 291, 315, 330, 359, 401, 420, 433, 459, 483, 523, 555, 591, 593, 643, 737, 740, 790, 839, 846, 885, 892, 897, 921, 926, 945, 974, 979, 992, 1012, 1026, 1061, 1091, 1108, 1118, 1125, 1136, 1164, 1179, 1202, 1211, 1257, 1260, 1289, 1298, 1313, 1341, 1352, 1359, 1366, 1377, 1380, 1385, 1391, 1394, 1399, 1411, 1418, 1477, 1479, 1484, 1489, 1494, 1495, 1505, 1506, 1509, 1519, 1519, 1819, 3002, 3015, 3017, 3030, 3034, 3035, 3040, 3048, 3072, 3073, 3077, 3083, 3084, 3101, 3108, 3111, 3114, 3126, 3134, 3138, 3147, 3770
Zero-point energy: 206.1 kcal/mol
Entropy at 298.15 K (vibrations below 60 cm^-1 counted as 60): 531.9 J/(mol K)
Rotational constants (GHz): 0.776, 0.364, 0.335

CS[C@@]1([C@H](C)CC(=O)O)CCCC[C@H]1C, C12H22O2S:

37
CS[C@@]1([C@H](C)CC(=O)O)CCCC[C@H]1C C12H22O2S
C 0.15 0.16 0.31
H 1.15 -2.33 0.19
H 1.02 2.83 0.67
C -0.15 -3.47 -1.03
H -0.57 3.57 0.48
H -1.56 1.39 0.04
C 2.41 -0.29 -1.48
H 0.35 -4.02 -2.74
H -0.00 -0.89 -1.56
H 3.48 -0.14 -1.55
H -1.23 -0.20 1.92
H -0.81 2.80 -1.80
H -0.00 3.21 2.89
H -0.45 -2.65 0.87
O 0.57 -3.28 -2.17
H -2.40 -1.05 0.31
H 0.04 0.84 3.74
C -0.15 -0.07 1.80
H -1.43 2.31 2.41
C -0.40 -1.01 -0.55
H -2.30 -0.16 -1.21
H 2.18 -1.33 -1.66
C 0.08 -2.37 -0.03
H 1.93 0.33 -2.23
C -0.35 2.38 2.27
C -0.49 1.51 -0.11
C -0.24 1.90 -1.56
C -0.05 2.66 0.81
S 1.99 0.23 0.20
H -0.54 1.12 -2.26
H 0.33 -1.00 2.13
O -0.88 -4.41 -0.89
C -1.92 -1.03 -0.67
H -2.24 -1.92 -1.21
H 0.81 2.13 -1.72
H 1.38 1.18 2.67
C 0.30 1.08 2.70

Vibrational wavenumbers, cm⁻¹: 29, 67, 85, 115, 130, 137, 177, 186, 202, 205, 225, 237, 262, 276, 292, 305, 357, 372, 403, 420, 438, 454, 482, 520, 552, 586, 600, 644, 734, 738, 791, 840, 849, 886, 891, 900, 919, 927, 948, 974, 982, 994, 1014, 1026, 1069, 1081, 1097, 1108, 1126, 1142, 1171, 1184, 1194, 1209, 1256, 1260, 1289, 1296, 1307, 1340, 1355, 1364, 1371, 1376, 1379, 1384, 1388, 1395, 1398, 1410, 1424, 1478, 1482, 1488, 1490, 1495, 1500, 1504, 1508, 1508, 1516, 1520, 1815, 3010, 3015, 3021, 3029, 3035, 3035, 3043, 3053, 3059, 3072, 3077, 3081, 3083, 3096, 3107, 3111, 3114, 3131, 3134, 3140, 3151, 3772
Zero-point energy: 206.2 kcal/mol
Entropy at 298.15 K (vibrations below 60 cm^-1 counted as 60): 531.3 J/(mol K)
Rotational constants (GHz): 0.867, 0.355, 0.332

CC/N=C(/CCC(C)=O)OC, C8H15NO2:

26
CC/N=C(/CCC(C)=O)OC C8H15NO2
H -0.66 2.72 -0.62
H -1.79 -1.78 -1.24
H 1.81 -0.91 1.24
H -1.02 -3.33 -1.54
C -0.25 -2.22 0.12
C -2.49 1.66 -1.02
H 1.69 -2.51 -0.67
C -1.38 -2.66 -0.76
H -2.28 1.46 -2.07
C 0.99 -1.68 -0.58
N -0.38 0.66 -0.35
C 1.63 -0.56 0.22
C 2.32 1.65 1.76
H 0.73 -1.35 -1.58
H 2.42 2.62 2.24
H 2.59 -0.28 -0.21
O -0.29 -2.31 1.33
H -2.15 -3.16 -0.17
H -1.42 2.06 0.81
H 2.25 0.88 2.52
O 1.12 1.73 0.99
H -3.05 0.81 -0.63
C 0.73 0.64 0.27
C -1.20 1.85 -0.24
H 3.19 1.47 1.13
H -3.12 2.54 -0.96

Vibrational wavenumbers, cm⁻¹: 37, 38, 63, 70, 102, 144, 167, 186, 202, 223, 258, 293, 331, 372, 394, 482, 525, 575, 592, 640, 774, 792, 795, 862, 948, 961, 1003, 1041, 1077, 1096, 1114, 1142, 1152, 1178, 1180, 1200, 1230, 1255, 1274, 1307, 1377, 1385, 1400, 1414, 1419, 1460, 1466, 1475, 1485, 1485, 1488, 1498, 1512, 1513, 1515, 1736, 1774, 3019, 3039, 3040, 3041, 3044, 3054, 3056, 3096, 3114, 3119, 3120, 3121, 3123, 3159, 3162
Zero-point energy: 141.2 kcal/mol
Entropy at 298.15 K (vibrations below 60 cm^-1 counted as 60): 482.1 J/(mol K)
Rotational constants (GHz): 1.158, 0.876, 0.569